**Reaction energies, computed (gas phase, 298.15 K, from a machine-learned potential, ±3 kJ/mol)**

reaction: heat of reaction (kJ/mol), Gibbs energy of reaction (kJ/mol), log10 K
CS + CSc1cccc(C)c1 = CSc1cccc(CS)c1 + C: -18, -5, 0.9
CSc1cc(CS)cc([N+](=O)[O-])c1 + O = CSc1cccc(CS)c1 + O[N+](=O)[O-]: 127, 120, -21.1